# Bonds broken and formed, computed (isolated molecules, 298.15 K, bond dissociation enthalpies in kcal/mol, ±0.7 kcal/mol)

O=[N+]([O-])c1c[nH]c2cc(-c3ccccc3)ccc12 + N (ammonia) -> Nc1ccc2c([N+](=O)[O-])c[nH]c2c1 + c1ccccc1 (benzene); broken C-C in O=[N+]([O-])c1c[nH]c2cc(-c3ccccc3)ccc12 118.5, N-H in N (ammonia) 107.2; formed C-N in Nc1ccc2c([N+](=O)[O-])c[nH]c2c1 104.2, C-H in c1ccccc1 (benzene) 112.6; ΔH 225.7 - 216.8 = 8.9 kcal/mol